**Computed electron affinities of radicals (gas phase, 298.15 K, from a machine-learned potential, ±0.5 kcal/mol)**

radical: anion; electron affinity (kcal/mol)
- N#C[N]C1CC1CCO: N#C[N-]C1CC1CCO; 62.3
- N#C[CH]NC(=O)C(N)C(N)=O: N#C[CH-]NC(=O)C(N)C(N)=O; 40.8
- N#CC[N]C(=O)C(N)C(N)=O: N#CC[N-]C(=O)C(N)C(N)=O; 90.7
- N#CCNC(=O)[C](N)C(N)=O: N#CCNC(=O)[C-](N)C(N)=O; 52.0
- N#CCNC(=O)C(N)C([NH])=O: N#CCNC(=O)C(N)C([NH-])=O; 81.4
- O=C([CH]Cc1ccccc1)NCO: O=C([CH-]Cc1ccccc1)NCO; 46.0
- O=C(CCc1ccccc1)[N]CO: O=C(CCc1ccccc1)[N-]CO; 72.5
- [O]CNC(=O)CCc1ccccc1: O=C(CCc1ccccc1)NC[O-]; 59.6